Bond strengths (calculated, isolated molecules, 298.15 K, ±2 kJ/mol)

**C=CCc1ccc(F)cc1**

bond: radicals formed, bond dissociation enthalpy (kJ/mol)
C-H: C=C[CH]c1ccc(F)cc1 + hydrogen atom ([H]), 328.1
C-C: vinyl radical ([CH]=C) + [CH2]c1ccc(F)cc1, 370.1
C-C: allyl radical ([CH2]C=C) + Fc1cc[c]cc1, 372.0
C-H: C=[C]Cc1ccc(F)cc1 + hydrogen atom ([H]), 451.3
C-H: [CH]=CCc1ccc(F)cc1 + hydrogen atom ([H]), 466.6
C-H: C=CCc1[c]cc(F)cc1 + hydrogen atom ([H]), 472.9
C-H: C=CCc1c[c]c(F)cc1 + hydrogen atom ([H]), 481.3
C-F: C=CCc1cc[c]cc1 + fluorine atom ([F]), 529.7

**C=CC=NP(C)C**

N-P: C=CC=[N] + C[P]C, 286.9
C-P: C=CC=N[P]C + methyl radical ([CH3]), 294.1
C-H: C=C[C]=NP(C)C + hydrogen atom ([H]), 398.1
C-H: [CH2]P(C)N=CC=C + hydrogen atom ([H]), 410.3
C-C: vinyl radical ([CH]=C) + [CH]=NP(C)C, 424.8
C-H: C=[C]C=NP(C)C + hydrogen atom ([H]), 467.7
C-H: [CH]=CC=NP(C)C + hydrogen atom ([H]), 470.3

**O=C(O)CSSCC1CC1**

C-S: [CH2]C(=O)O + [S]SCC1CC1, 222.0
C-S: O=C(O)CS[S] + [CH2]C1CC1, 245.0
S-S: O=C(O)C[S] + [S]CC1CC1, 279.0
C-C: O=[C]O + [CH2]SSCC1CC1, 355.2
C-H: O=C(O)[CH]SSCC1CC1 + hydrogen atom ([H]), 364.4
C-H: O=C(O)CSS[CH]C1CC1 + hydrogen atom ([H]), 384.9
C-C: [CH2]SSCC(=O)O + [CH]1CC1, 392.9
C-H: O=C(O)CSSC[C]1CC1 + hydrogen atom ([H]), 446.9
O-H: [O]C(=O)CSSCC1CC1 + hydrogen atom ([H]), 448.8
C-O: O=[C]CSSCC1CC1 + hydroxyl radical ([OH]), 451.1
C-H: O=C(O)CSSCC1[CH]C1 + hydrogen atom ([H]), 454.0

**NCCC(N)CC(F)(F)F**

C-C: [CH2]CN + N[CH]CC(F)(F)F, 343.2
C-C: [CH2]N + [CH2]C(N)CC(F)(F)F, 346.5
C-N: amino radical ([NH2]) + [CH2]CC(N)CC(F)(F)F, 355.6
C-N: NCC[CH]CC(F)(F)F + amino radical ([NH2]), 359.0
C-C: N[CH]CCN + [CH2]C(F)(F)F, 359.0
C-H: NCC[C](N)CC(F)(F)F + hydrogen atom ([H]), 372.5
C-H: N[CH]CC(N)CC(F)(F)F + hydrogen atom ([H]), 381.2
N-H: [NH]CCC(N)CC(F)(F)F + hydrogen atom ([H]), 415.3
C-H: NC[CH]C(N)CC(F)(F)F + hydrogen atom ([H]), 417.3
N-H: [NH]C(CCN)CC(F)(F)F + hydrogen atom ([H]), 422.2
C-C: [CH2]C(N)CCN + F[C](F)F, 422.6
C-H: NCCC(N)[CH]C(F)(F)F + hydrogen atom ([H]), 424.3
C-F: NCCC(N)C[C](F)F + fluorine atom ([F]), 531.5

**Clc1cnc(-c2ccccc2)cn1**

C-Cl: chlorine atom ([Cl]) + [c]1cnc(-c2ccccc2)cn1, 388.2
C-H: Clc1cnc(-c2ccccc2)[c]n1 + hydrogen atom ([H]), 445.5
C-H: Clc1[c]nc(-c2ccccc2)cn1 + hydrogen atom ([H]), 452.6
C-H: Clc1cnc(-c2[c]cccc2)cn1 + hydrogen atom ([H]), 466.8
C-H: Clc1cnc(-c2c[c]ccc2)cn1 + hydrogen atom ([H]), 471.9
C-H: Clc1cnc(-c2cc[c]cc2)cn1 + hydrogen atom ([H]), 472.9
C-C: Clc1cn[c]cn1 + phenyl radical ([c]1ccccc1), 484.6

**N#CCNC(=O)NCc1ccccc1**

C-N: N#CCNC([NH])=O + benzyl radical ([CH2]c1ccccc1), 335.6
C-N: [CH2]C#N + [NH]C(=O)NCc1ccccc1, 336.9
C-H: N#CCNC(=O)N[CH]c1ccccc1 + hydrogen atom ([H]), 353.2
C-H: N#C[CH]NC(=O)NCc1ccccc1 + hydrogen atom ([H]), 353.3
C-N: N#CC[NH] + O=[C]NCc1ccccc1, 396.3
C-N: N#CCN[C]=O + [NH]Cc1ccccc1, 404.5
C-C: [CH2]NC(=O)NCC#N + phenyl radical ([c]1ccccc1), 405.7
N-H: N#CC[N]C(=O)NCc1ccccc1 + hydrogen atom ([H]), 428.3
N-H: N#CCNC(=O)[N]Cc1ccccc1 + hydrogen atom ([H]), 432.3
C-C: [C]#N + [CH2]NC(=O)NCc1ccccc1, 466.4
C-H: N#CCNC(=O)NCc1c[c]ccc1 + hydrogen atom ([H]), 471.1
C-H: N#CCNC(=O)NCc1[c]cccc1 + hydrogen atom ([H]), 471.4
C-H: N#CCNC(=O)NCc1cc[c]cc1 + hydrogen atom ([H]), 472.1

**C=CC(NC=CF)C(C)=O**

C-N: C=C[CH]C(C)=O + [NH]C=CF, 211.8
C-C: C=C[CH]NC=CF + acetyl radical (C[C]=O), 251.5
C-H: C=C[C](NC=CF)C(C)=O + hydrogen atom ([H]), 291.2
C-C: vinyl radical ([CH]=C) + CC(=O)[CH]NC=CF, 315.6
N-H: C=CC([N]C=CF)C(C)=O + hydrogen atom ([H]), 356.6
C-C: C=CC([C]=O)NC=CF + methyl radical ([CH3]), 358.1
C-H: [CH2]C(=O)C(C=C)NC=CF + hydrogen atom ([H]), 402.0
C-N: C=CC([NH])C(C)=O + [CH]=CF, 424.7
C-H: C=CC(N[C]=CF)C(C)=O + hydrogen atom ([H]), 444.9
C-H: C=[C]C(NC=CF)C(C)=O + hydrogen atom ([H]), 459.7
C-H: [CH]=CC(NC=CF)C(C)=O + hydrogen atom ([H]), 466.1
C-H: C=CC(NC=[C]F)C(C)=O + hydrogen atom ([H]), 479.8
C-F: [CH]=CNC(C=C)C(C)=O + fluorine atom ([F]), 508.1

**CC(C)c1nnn[nH]1**

C-C: methyl radical ([CH3]) + C[CH]c1nnn[nH]1, 331.8
C-H: C[C](C)c1nnn[nH]1 + hydrogen atom ([H]), 366.0
C-H: [CH2]C(C)c1nnn[nH]1 + hydrogen atom ([H]), 426.0
N-H: CC(C)C1=NN=N[N]1 + hydrogen atom ([H]), 451.0
C-C: isopropyl radical (C[CH]C) + [c]1nnn[nH]1, 471.7